**Calculated enthalpies of homolysis (isolated molecules, 298.15 K, ±2 kJ/mol)**

O=Cc1ncc(Cc2ccccc2)cn1

bond: radicals formed, enthalpy of homolysis (kJ/mol)
C-C: formyl radical ([CH]=O) + [c]1ncc(Cc2ccccc2)cn1, 384
C-C: O=Cc1nc[c]cn1 + benzyl radical ([CH2]c1ccccc1), 390
C-C: [CH2]c1cnc(C=O)nc1 + phenyl radical ([c]1ccccc1), 377
C-H: O=[C]c1ncc(Cc2ccccc2)cn1 + hydrogen atom ([H]), 384
C-H: O=Cc1n[c]c(Cc2ccccc2)cn1 + hydrogen atom ([H]), 446
C-H: O=Cc1ncc([CH]c2ccccc2)cn1 + hydrogen atom ([H]), 345
C-H: O=Cc1ncc(Cc2[c]cccc2)cn1 + hydrogen atom ([H]), 472
C-H: O=Cc1ncc(Cc2c[c]ccc2)cn1 + hydrogen atom ([H]), 472
C-H: O=Cc1ncc(Cc2cc[c]cc2)cn1 + hydrogen atom ([H]), 474

C#CC(=CC=C)C(=O)C1CCC1

C-C: [C]#C + C=CC=[C]C(=O)C1CCC1, 581
C-C: [CH]=C(C#C)C(=O)C1CCC1 + vinyl radical ([CH]=C), 506
C-C: C#C[C]=CC=C + O=[C]C1CCC1, 369
C-C: C#CC([C]=O)=CC=C + [CH]1CCC1, 361
C-H: [C]#CC(=CC=C)C(=O)C1CCC1 + hydrogen atom ([H]), 537
C-H: C#CC(=[C]C=C)C(=O)C1CCC1 + hydrogen atom ([H]), 442
C-H: C#CC(=C[C]=C)C(=O)C1CCC1 + hydrogen atom ([H]), 395
C-H: [CH]=CC=C(C#C)C(=O)C1CCC1 + hydrogen atom ([H]), 469
C-H: C#CC(=CC=C)C(=O)[C]1CCC1 + hydrogen atom ([H]), 380
C-H: C#CC(=CC=C)C(=O)C1[CH]CC1 + hydrogen atom ([H]), 418
C-H: C#CC(=CC=C)C(=O)C1C[CH]C1 + hydrogen atom ([H]), 418

CCS(=O)(=O)NCC(C)=O

C-C: methyl radical ([CH3]) + [CH2]S(=O)(=O)NCC(C)=O, 388
C-S: ethyl radical ([CH2]C) + CC(=O)CN[S](=O)=O, 313
N-S: CC[S](=O)=O + CC(=O)C[NH], 313
C-N: CCS([NH])(=O)=O + [CH2]C(C)=O, 347
C-C: [CH2]NS(=O)(=O)CC + acetyl radical (C[C]=O), 332
C-C: CCS(=O)(=O)NC[C]=O + methyl radical ([CH3]), 362
C-H: [CH2]CS(=O)(=O)NCC(C)=O + hydrogen atom ([H]), 423
C-H: C[CH]S(=O)(=O)NCC(C)=O + hydrogen atom ([H]), 415
N-H: CCS(=O)(=O)[N]CC(C)=O + hydrogen atom ([H]), 432
C-H: CCS(=O)(=O)N[CH]C(C)=O + hydrogen atom ([H]), 343
C-H: [CH2]C(=O)CNS(=O)(=O)CC + hydrogen atom ([H]), 404

C#CCOCCN

C-C: [C]#C + [CH2]OCCN, 500
C-O: C#C[CH2] + NCC[O], 303
C-O: C#CC[O] + [CH2]CN, 369
C-C: C#CCO[CH2] + [CH2]N, 340
C-N: C#CCOC[CH2] + amino radical ([NH2]), 365
C-H: [C]#CCOCCN + hydrogen atom ([H]), 557
C-H: C#C[CH]OCCN + hydrogen atom ([H]), 357
C-H: C#CCO[CH]CN + hydrogen atom ([H]), 405
C-H: C#CCOC[CH]N + hydrogen atom ([H]), 385
N-H: C#CCOCC[NH] + hydrogen atom ([H]), 422

C#CC=COP(=O)(O)O

C-C: [C]#C + [CH]=COP(=O)(O)O, 589
C-O: [CH]=CC#C + [O]P(=O)(O)O, 444
O-P: C#CC=C[O] + O=[P](O)O, 341
O-P: C#CC=CO[P](=O)O + hydroxyl radical ([OH]), 515
C-H: [C]#CC=COP(=O)(O)O + hydrogen atom ([H]), 541
C-H: C#C[C]=COP(=O)(O)O + hydrogen atom ([H]), 437
C-H: C#CC=[C]OP(=O)(O)O + hydrogen atom ([H]), 474
O-H: C#CC=COP([O])(=O)O + hydrogen atom ([H]), 483

CN(C)c1cccc(C(=O)OCC(C)(C)C)c1

C-N: methyl radical ([CH3]) + C[N]c1cccc(C(=O)OCC(C)(C)C)c1, 295
C-N: C[N]C + CC(C)(C)COC(=O)c1c[c]ccc1, 398
C-C: CN(C)c1c[c]ccc1 + CC(C)(C)CO[C]=O, 451
C-O: CN(C)c1cccc([C]=O)c1 + CC(C)(C)C[O], 418
C-O: CN(C)c1cccc(C([O])=O)c1 + [CH2]C(C)(C)C, 378
C-C: [CH2]OC(=O)c1cccc(N(C)C)c1 + tert-butyl radical (C[C](C)C), 366
C-C: C[C](C)COC(=O)c1cccc(N(C)C)c1 + methyl radical ([CH3]), 370
C-H: [CH2]N(C)c1cccc(C(=O)OCC(C)(C)C)c1 + hydrogen atom ([H]), 379
C-H: CN(C)c1[c]ccc(C(=O)OCC(C)(C)C)c1 + hydrogen atom ([H]), 466
C-H: CN(C)c1c[c]cc(C(=O)OCC(C)(C)C)c1 + hydrogen atom ([H]), 470
C-H: CN(C)c1cc[c]c(C(=O)OCC(C)(C)C)c1 + hydrogen atom ([H]), 479
C-H: CN(C)c1cccc(C(=O)O[CH]C(C)(C)C)c1 + hydrogen atom ([H]), 412
C-H: [CH2]C(C)(C)COC(=O)c1cccc(N(C)C)c1 + hydrogen atom ([H]), 429
C-H: CN(C)c1[c]c(C(=O)OCC(C)(C)C)ccc1 + hydrogen atom ([H]), 471

C#CCC(C=C)CC(C#N)C=C

C-C: [C]#C + [CH2]C(C=C)CC(C#N)C=C, 526
C-C: C#C[CH2] + C=C[CH]CC(C#N)C=C, 271
C-C: C#CC[CH]CC(C#N)C=C + vinyl radical ([CH]=C), 418
C-C: C#CC[CH]C=C + [CH2]C(C#N)C=C, 326
C-C: C#CCC([CH2])C=C + C=C[CH]C#N, 298
C-C: C#CCC(C=C)C[CH]C=C + [C]#N, 442
C-C: C#CCC(C=C)C[CH]C#N + vinyl radical ([CH]=C), 384
C-H: [C]#CCC(C=C)CC(C#N)C=C + hydrogen atom ([H]), 558
C-H: C#C[CH]C(C=C)CC(C#N)C=C + hydrogen atom ([H]), 376
C-H: C#CC[C](C=C)CC(C#N)C=C + hydrogen atom ([H]), 357
C-H: C#CCC([C]=C)CC(C#N)C=C + hydrogen atom ([H]), 453
C-H: [CH]=CC(CC#C)CC(C#N)C=C + hydrogen atom ([H]), 463
C-H: C#CCC([CH]C(C#N)C=C)C=C + hydrogen atom ([H]), 423
C-H: C#CCC(C=C)C[C](C#N)C=C + hydrogen atom ([H]), 333
C-H: C#CCC(C=C)CC([C]=C)C#N + hydrogen atom ([H]), 457
C-H: [CH]=CC(C#N)CC(C=C)CC#C + hydrogen atom ([H]), 467

O=CC(O)C(O)c1ccncc1

C-C: formyl radical ([CH]=O) + O[CH]C(O)c1ccncc1, 342
C-O: O=C[CH]C(O)c1ccncc1 + hydroxyl radical ([OH]), 376
C-C: O=C[CH]O + O[CH]c1ccncc1, 238
C-O: O=CC(O)[CH]c1ccncc1 + hydroxyl radical ([OH]), 369
C-C: O=CC(O)[CH]O + [c]1ccncc1, 411
C-H: O=[C]C(O)C(O)c1ccncc1 + hydrogen atom ([H]), 387
C-H: O=C[C](O)C(O)c1ccncc1 + hydrogen atom ([H]), 341
O-H: [O]C(C=O)C(O)c1ccncc1 + hydrogen atom ([H]), 458
C-H: O=CC(O)[C](O)c1ccncc1 + hydrogen atom ([H]), 345
O-H: [O]C(c1ccncc1)C(O)C=O + hydrogen atom ([H]), 453
C-H: O=CC(O)C(O)c1[c]cncc1 + hydrogen atom ([H]), 472
C-H: O=CC(O)C(O)c1c[c]ncc1 + hydrogen atom ([H]), 450